Conformers of CC[C@H](Br)[C@H]1CO1, computed (gas phase, atoms numbered as in the SMILES, hydrogens last, ±0.1 kcal/mol)

conformer,shape,relative energy (kcal/mol)
1,C1-C2-C3-Br4 -66°; C2-C3-C5-C6 -145°,0.00
2,C1-C2-C3-Br4 -177°; C2-C3-C5-C6 -154°,0.47
3,C1-C2-C3-Br4 -61°; C2-C3-C5-C6 -28°,2.27
4,C1-C2-C3-Br4 -65°; C2-C3-C5-C6 95°,2.41
5,C1-C2-C3-Br4 66°; C2-C3-C5-C6 100°,2.63